# Conformers, calculated (gas phase, atoms numbered as in the SMILES, hydrogens last, from a machine-learned potential, ±0.1 kcal/mol)

## COC(CNC(C)=O)(OC)[Si](C)(C)C

conformer,shape,energy above the lowest (kcal/mol)
1,C1-O2-C3-C4 54°; O2-C3-C4-N5 179°; C3-C4-N5-C6 -125°; C4-N5-C6-C7 -180°; O2-C3-O9-C10 -62°,0.00
2,C1-O2-C3-C4 177°; O2-C3-C4-N5 38°; C3-C4-N5-C6 124°; C4-N5-C6-C7 -177°; O2-C3-O9-C10 -66°,1.05
3,C1-O2-C3-C4 -179°; O2-C3-C4-N5 -163°; C3-C4-N5-C6 -131°; C4-N5-C6-C7 174°; O2-C3-O9-C10 52°,1.23
4,C1-O2-C3-C4 -64°; O2-C3-C4-N5 -56°; C3-C4-N5-C6 109°; C4-N5-C6-C7 -171°; O2-C3-O9-C10 -56°,3.04
5,C1-O2-C3-C4 -56°; O2-C3-C4-N5 92°; C3-C4-N5-C6 101°; C4-N5-C6-C7 -168°; O2-C3-O9-C10 63°,3.79

## CS(=O)(=O)[C@@H]1CCCC1=O

conformer,shape,energy above the lowest (kcal/mol)
1,C1-S2-C5-C6 -176°,0.00
2,C1-S2-C5-C6 -176°,0.24
3,C1-S2-C5-C6 83°,4.02
4,C1-S2-C5-C6 -58°,4.60
5,C1-S2-C5-C6 -66°,4.64

## CP(C)[C@@H]1C[C@@](/C=N/O)(Oc2cncc3n[nH]nc23)CN1

conformer,shape,energy above the lowest (kcal/mol)
1,C1-P2-C4-C5 77°; C5-C6-C7-N8 -124°; C7-N8-O9-H32 179°; C5-C6-O10-C11 168°; C6-O10-C11-C12 85°; hydrogen bond N21-H···N18 2.27 Å,0.00
2,C1-P2-C4-C5 -171°; C5-C6-C7-N8 -110°; C7-N8-O9-H32 179°; C5-C6-O10-C11 172°; C6-O10-C11-C12 10°,1.23
3,C1-P2-C4-C5 177°; C5-C6-C7-N8 -33°; C7-N8-O9-H32 180°; C5-C6-O10-C11 -40°; C6-O10-C11-C12 126°,1.41
4,C1-P2-C4-C5 -169°; C5-C6-C7-N8 0°; C7-N8-O9-H32 180°; C5-C6-O10-C11 170°; C6-O10-C11-C12 90°; hydrogen bond N21-H···N18 2.28 Å,1.67
5,C1-P2-C4-C5 -180°; C5-C6-C7-N8 -30°; C7-N8-O9-H32 -178°; C5-C6-O10-C11 -78°; C6-O10-C11-C12 -164°,3.03